Electron affinities of radicals, calculated (gas phase, 298.15 K, ±0.02 eV):

radical,anion,electron affinity (eV)
NC(=O)[C]1CCC(S)C1,NC(=O)[C-]1CCC(S)C1,1.545
NC(=O)C1CCC([S])C1,NC(=O)C1CCC([S-])C1,2.751
COC([N]C(=O)c1ccccc1)c1ccccc1,COC([N-]C(=O)c1ccccc1)c1ccccc1,3.317
CC(C)(CC1CC1)C([NH])=O,CC(C)(CC1CC1)C([NH-])=O,2.940
[NH]Cc1cc(C(=O)O)[nH]n1,[NH-]Cc1cc(C(=O)O)[nH]n1,1.118
NCc1cc(C([O])=O)[nH]n1,NCc1cc(C(=O)[O-])[nH]n1,4.097
NCC1=N[N]C(C(=O)O)=C1,NCc1cc(C(=O)O)[n-]n1,3.594
CN(C)CC=CC(=O)[CH]F,CN(C)CC=CC(=O)[CH-]F,1.983
N[C](B(O)O)C(=O)O,N[C-](B(O)O)C(=O)O,1.687
NC(B([O])O)C(=O)O,NC(B([O-])O)C(=O)O,3.855
NC(B(O)O)C([O])=O,NC(B(O)O)C(=O)[O-],4.147